Bond dissociation enthalpies (computed, isolated molecules, 298.15 K, some bonds left out, from a machine-learned potential, ±0.5 kcal/mol):

CC(C)(C)c1ncccc1C(=O)c1ccccc1:

bond: radicals formed, bond dissociation enthalpy (kcal/mol)
C-C: methyl radical ([CH3]) + C[C](C)c1ncccc1C(=O)c1ccccc1, 73.9
C-C: tert-butyl radical (C[C](C)C) + O=C(c1[c]nccc1)c1ccccc1, 90.8
C-C: CC(C)(C)c1[c]cccn1 + O=[C]c1ccccc1, 91.2
C-C: CC(C)(C)c1ncccc1[C]=O + phenyl radical ([c]1ccccc1), 95.8
C-H: [CH2]C(C)(C)c1ncccc1C(=O)c1ccccc1 + hydrogen atom ([H]), 99.7
C-H: CC(C)(C)c1n[c]ccc1C(=O)c1ccccc1 + hydrogen atom ([H]), 106.4
C-H: CC(C)(C)c1ncc[c]c1C(=O)c1ccccc1 + hydrogen atom ([H]), 111.7
C-H: CC(C)(C)c1ncccc1C(=O)c1[c]cccc1 + hydrogen atom ([H]), 112.6
C-H: CC(C)(C)c1ncccc1C(=O)c1c[c]ccc1 + hydrogen atom ([H]), 112.8
C-H: CC(C)(C)c1ncccc1C(=O)c1cc[c]cc1 + hydrogen atom ([H]), 112.8
C-H: CC(C)(C)c1nc[c]cc1C(=O)c1ccccc1 + hydrogen atom ([H]), 113.5

C=Cc1ccnc(Br)n1:

C-Br: C=Cc1ccn[c]n1 + bromine atom ([Br]), 77.7
C-H: C=[C]c1ccnc(Br)n1 + hydrogen atom ([H]), 107.1
C-H: C=Cc1c[c]nc(Br)n1 + hydrogen atom ([H]), 107.7
C-H: [CH]=Cc1ccnc(Br)n1 + hydrogen atom ([H]), 111.8
C-C: vinyl radical ([CH]=C) + Brc1n[c]ccn1, 113.7
C-H: C=Cc1[c]cnc(Br)n1 + hydrogen atom ([H]), 115.0

CSCC(=O)C=C(O)N(C)C:

C-S: methyl radical ([CH3]) + CN(C)C(O)=CC(=O)C[S], 74.8
C-N: C[N]C(O)=CC(=O)CSC + methyl radical ([CH3]), 75.3
C-C: [CH2]SC + CN(C)C(O)=C[C]=O, 81.7
C-H: CS[CH]C(=O)C=C(O)N(C)C + hydrogen atom ([H]), 84.0
O-H: CSCC(=O)C=C([O])N(C)C + hydrogen atom ([H]), 89.7
C-H: [CH2]N(C)C(O)=CC(=O)CSC + hydrogen atom ([H]), 92.2
C-H: [CH2]SCC(=O)C=C(O)N(C)C + hydrogen atom ([H]), 94.1
C-H: CSCC(=O)[C]=C(O)N(C)C + hydrogen atom ([H]), 116.9
C-C: CSC[C]=O + [CH]=C(O)N(C)C, 118.4
C-O: CSCC(=O)C=[C]N(C)C + hydroxyl radical ([OH]), 120.4

C#CCC1NC1N:

C-C: C#C[CH2] + NC1[CH]N1, 84.1
C-H: C#C[CH]C1NC1N + hydrogen atom ([H]), 86.6
C-N: C#CCC1[CH]N1 + amino radical ([NH2]), 95.3
N-H: C#CCC1NC1[NH] + hydrogen atom ([H]), 96.9
N-H: C#CCC1[N]C1N + hydrogen atom ([H]), 97.4
C-H: C#CCC1N[C]1N + hydrogen atom ([H]), 99.5
C-H: C#CC[C]1NC1N + hydrogen atom ([H]), 102.1
C-C: [C]#C + [CH2]C1NC1N, 122.8
C-H: [C]#CCC1NC1N + hydrogen atom ([H]), 133.3

OCc1cccnn1:

C-H: O[CH]c1cccnn1 + hydrogen atom ([H]), 79.9
C-O: hydroxyl radical ([OH]) + [CH2]c1cccnn1, 84.9
C-C: [CH2]O + [c]1cccnn1, 98.8
O-H: [O]Cc1cccnn1 + hydrogen atom ([H]), 106.3
C-H: OCc1cc[c]nn1 + hydrogen atom ([H]), 109.4
C-H: OCc1[c]ccnn1 + hydrogen atom ([H]), 111.4
C-H: OCc1c[c]cnn1 + hydrogen atom ([H]), 112.0

CC(CCCC1NCCC1CCO)Oc1csnn1:

C-O: C[CH]CCCC1NCCC1CCO + [O]c1csnn1, 69.0
C-C: [CH2]CCC(C)Oc1csnn1 + OCCC1[CH]NCC1, 84.4
C-C: [CH2]C1CCNC1CCCC(C)Oc1csnn1 + [CH2]O, 89.2
C-C: CC(CCCC1[CH]CCN1)Oc1csnn1 + [CH2]CO, 90.0
C-C: [CH2]CC(C)Oc1csnn1 + [CH2]C1NCCC1CCO, 90.4
C-C: [CH2]C(C)Oc1csnn1 + [CH2]CC1NCCC1CCO, 92.1
C-H: CC(CCC[C]1NCCC1CCO)Oc1csnn1 + hydrogen atom ([H]), 92.3
C-C: C[CH]Oc1csnn1 + [CH2]CCC1NCCC1CCO, 92.6
C-H: CC(CCCC1N[CH]CC1CCO)Oc1csnn1 + hydrogen atom ([H]), 92.8
C-C: methyl radical ([CH3]) + OCCC1CCNC1CCC[CH]Oc1csnn1, 93.3
N-H: CC(CCCC1[N]CCC1CCO)Oc1csnn1 + hydrogen atom ([H]), 95.0
C-H: CC(CCCC1NCCC1C[CH]O)Oc1csnn1 + hydrogen atom ([H]), 95.4
C-H: CC(C[CH]CC1NCCC1CCO)Oc1csnn1 + hydrogen atom ([H]), 97.1
C-O: [CH2]CC1CCNC1CCCC(C)Oc1csnn1 + hydroxyl radical ([OH]), 97.7
C-H: CC(CCCC1NC[CH]C1CCO)Oc1csnn1 + hydrogen atom ([H]), 99.1
C-H: CC(CC[CH]C1NCCC1CCO)Oc1csnn1 + hydrogen atom ([H]), 99.2
C-H: CC(CCCC1NCC[C]1CCO)Oc1csnn1 + hydrogen atom ([H]), 99.2
C-H: C[C](CCCC1NCCC1CCO)Oc1csnn1 + hydrogen atom ([H]), 100.7
C-H: CC(CCCC1NCCC1[CH]CO)Oc1csnn1 + hydrogen atom ([H]), 102.5
C-H: CC([CH]CCC1NCCC1CCO)Oc1csnn1 + hydrogen atom ([H]), 103.3
C-H: [CH2]C(CCCC1NCCC1CCO)Oc1csnn1 + hydrogen atom ([H]), 106.4
O-H: CC(CCCC1NCCC1CC[O])Oc1csnn1 + hydrogen atom ([H]), 108.3
C-O: CC([O])CCCC1NCCC1CCO + [c]1csnn1, 109.5
C-H: CC(CCCC1NCCC1CCO)Oc1[c]snn1 + hydrogen atom ([H]), 123.7

CN(C)N1CCN(S(C)(=O)=O)CC1:

N-N: C[N]C + CS(=O)(=O)N1CC[N]CC1, 58.9
C-N: methyl radical ([CH3]) + C[N]N1CCN(S(C)(=O)=O)CC1, 64.8
N-S: CN(C)N1CC[N]CC1 + C[S](=O)=O, 73.2
C-S: CN(C)N1CCN([S](=O)=O)CC1 + methyl radical ([CH3]), 73.6
C-H: [CH2]N(C)N1CCN(S(C)(=O)=O)CC1 + hydrogen atom ([H]), 93.0
C-H: CN(C)N1[CH]CN(S(C)(=O)=O)CC1 + hydrogen atom ([H]), 94.8
C-H: CN(C)N1C[CH]N(S(C)(=O)=O)CC1 + hydrogen atom ([H]), 95.7
C-H: [CH2]S(=O)(=O)N1CCN(N(C)C)CC1 + hydrogen atom ([H]), 103.5

O=COCCc1ccco1:

C-C: [CH2]OC=O + [CH2]c1ccco1, 74.6
C-H: O=COC[CH]c1ccco1 + hydrogen atom ([H]), 86.1
C-O: [O]C=O + [CH2]Cc1ccco1, 92.7
C-H: O=[C]OCCc1ccco1 + hydrogen atom ([H]), 98.6
C-H: O=CO[CH]Cc1ccco1 + hydrogen atom ([H]), 99.2
C-O: formyl radical ([CH]=O) + [O]CCc1ccco1, 99.9
C-C: [CH2]COC=O + [c]1ccco1, 112.9
C-H: O=COCCc1cc[c]o1 + hydrogen atom ([H]), 119.8
C-H: O=COCCc1c[c]co1 + hydrogen atom ([H]), 119.9
C-H: O=COCCc1[c]cco1 + hydrogen atom ([H]), 120.1